# Conformers, computed (gas phase, atoms numbered as in the SMILES, hydrogens last, machine-learned potential, ±0.1 kcal/mol)

## CN[C@@]12CCC[C@@H](OC)[C@H]1[C@@](CN)(SCc1cnnnc1)CC2

conformer: shape | energy above the lowest (kcal/mol)
- 1: C1-N2-C3-C4 53°; C6-C7-O8-C9 -89°; C10-C11-C12-N13 -177°; C11-C12-N13-H41 63°; C10-C11-S14-C15 84°; N2 on C3 axial; C23 on C3 equatorial; O8 on C7 axial; C11 on C10 equatorial; hydrogen bond N2-H···O8 2.00 Å | 0.00
- 2: C1-N2-C3-C4 48°; C6-C7-O8-C9 -90°; C10-C11-C12-N13 59°; C11-C12-N13-H41 179°; C10-C11-S14-C15 178°; N2 on C3 axial; C23 on C3 equatorial; O8 on C7 axial; C11 on C10 equatorial; hydrogen bond N2-H···O8 1.99 Å | 0.01
- 3: C1-N2-C3-C4 47°; C6-C7-O8-C9 -91°; C10-C11-C12-N13 -63°; C11-C12-N13-H41 65°; C10-C11-S14-C15 176°; N2 on C3 axial; C23 on C3 equatorial; O8 on C7 axial; C11 on C10 equatorial; hydrogen bond N2-H···O8 2.02 Å | 2.54
- 4: C1-N2-C3-C4 -28°; C6-C7-O8-C9 -64°; C10-C11-C12-N13 -177°; C11-C12-N13-H41 -48°; C10-C11-S14-C15 -73°; N2 on C3 axial; C23 on C3 equatorial; O8 on C7 axial; C11 on C10 equatorial | 7.22

## CN[C@@]12CCC[C@@H](OC)[C@H]1[C@](CN)(SCc1cnnnc1)CC2

- 1: C1-N2-C3-C4 52°; C6-C7-O8-C9 -84°; C10-C11-C12-N13 169°; C11-C12-N13-H41 -78°; C10-C11-S14-C15 174°; N2 on C3 axial; C23 on C3 equatorial; O8 on C7 axial; C11 on C10 equatorial; hydrogen bond N2-H···O8 2.05 Å | 0.00
- 2: C1-N2-C3-C4 73°; C6-C7-O8-C9 -78°; C10-C11-C12-N13 62°; C11-C12-N13-H41 154°; C10-C11-S14-C15 54°; N2 on C3 axial; C23 on C3 equatorial; O8 on C7 axial; C11 on C10 equatorial; hydrogen bond N2-H···N13 2.09 Å; hydrogen bond N13-H···O8 2.05 Å | 3.37
- 3: C1-N2-C3-C4 51°; C6-C7-O8-C9 -85°; C10-C11-C12-N13 -179°; C11-C12-N13-H41 62°; C10-C11-S14-C15 -143°; N2 on C3 axial; C23 on C3 equatorial; O8 on C7 axial; C11 on C10 equatorial; hydrogen bond N2-H···O8 2.03 Å | 3.44
- 4: C1-N2-C3-C4 93°; C6-C7-O8-C9 -66°; C10-C11-C12-N13 -67°; C11-C12-N13-H41 -45°; C10-C11-S14-C15 -178°; N2 on C3 axial; C23 on C3 equatorial; O8 on C7 axial; C11 on C10 equatorial; hydrogen bond N2-H···O8 2.22 Å; hydrogen bond N13-H···O8 2.18 Å | 3.46
- 5: C1-N2-C3-C4 93°; C6-C7-O8-C9 -81°; C10-C11-C12-N13 173°; C11-C12-N13-H41 -63°; C10-C11-S14-C15 -69°; N2 on C3 axial; C23 on C3 equatorial; O8 on C7 axial; C11 on C10 equatorial; hydrogen bond N2-H···O8 2.22 Å | 4.95

## CN[C@@]12CCC[C@@]1([C@H](O)OCc1c[nH]cn1)O[C@H](F)N2

- 1: C1-N2-C3-C4 80°; C6-C7-C8-O9 -32°; C7-C8-O9-H32 174°; C7-C8-O10-C11 -140°; C8-O10-C11-C12 -86°; hydrogen bond O9-H···N16 1.91 Å; hydrogen bond N20-H···O10 2.03 Å | 0.00
- 2: C1-N2-C3-C4 81°; C6-C7-C8-O9 -160°; C7-C8-O9-H32 -67°; C7-C8-O10-C11 -162°; C8-O10-C11-C12 -175°; hydrogen bond N20-H···O9 2.20 Å | 1.24
- 3: C1-N2-C3-C4 80°; C6-C7-C8-O9 -162°; C7-C8-O9-H32 -66°; C7-C8-O10-C11 -165°; C8-O10-C11-C12 176°; hydrogen bond N20-H···O9 2.21 Å | 1.32
- 4: C1-N2-C3-C4 80°; C6-C7-C8-O9 77°; C7-C8-O9-H32 69°; C7-C8-O10-C11 -177°; C8-O10-C11-C12 68° | 2.34
- 5: C1-N2-C3-C4 -159°; C6-C7-C8-O9 -150°; C7-C8-O9-H32 -51°; C7-C8-O10-C11 -164°; C8-O10-C11-C12 -179° | 3.79